Computed enthalpies of homolysis (gas phase, 298.15 K, some bonds left out, machine-learned potential, ±0.02 eV)

C=CCCC(=O)SC

bond: radicals formed, enthalpy of homolysis (eV)
- C-H: [CH]=CCCC(=O)SC + [H] (hydrogen atom), 4.820
- C-H: C=[C]CCC(=O)SC + [H] (hydrogen atom), 4.679
- C-C: [CH]=C (vinyl radical) + [CH2]CC(=O)SC, 4.365
- C-H: [CH2]SC(=O)CCC=C + [H] (hydrogen atom), 4.144
- C-H: C=CC[CH]C(=O)SC + [H] (hydrogen atom), 4.025
- C-H: C=C[CH]CC(=O)SC + [H] (hydrogen atom), 3.727
- C-C: [CH2]CC=C + CS[C]=O, 3.613
- C-S: C=CCCC(=O)[S] + [CH3] (methyl radical), 3.368
- C-S: C=CCC[C]=O + C[S], 3.256
- C-C: [CH2]C=C (allyl radical) + [CH2]C(=O)SC, 3.043

C=CCCSC(=O)CB(O)O

- B-O: C=CCCSC(=O)C[B]O + [OH] (hydroxyl radical), 6.519
- O-H: C=CCCSC(=O)CB([O])O + [H] (hydrogen atom), 5.045
- C-H: [CH]=CCCSC(=O)CB(O)O + [H] (hydrogen atom), 4.843
- C-H: C=[C]CCSC(=O)CB(O)O + [H] (hydrogen atom), 4.694
- C-B: [CH2]C(=O)SCCC=C + O[B]O, 4.498
- C-C: [CH]=C (vinyl radical) + [CH2]CSC(=O)CB(O)O, 4.331
- C-H: C=CC[CH]SC(=O)CB(O)O + [H] (hydrogen atom), 4.141
- C-H: C=CCCSC(=O)[CH]B(O)O + [H] (hydrogen atom), 4.013
- C-H: C=C[CH]CSC(=O)CB(O)O + [H] (hydrogen atom), 3.718
- C-C: C=CCCS[C]=O + [CH2]B(O)O, 3.627
- C-S: [CH2]CC=C + O=C([S])CB(O)O, 3.417
- C-S: C=CCC[S] + O=[C]CB(O)O, 3.379
- C-C: [CH2]C=C (allyl radical) + [CH2]SC(=O)CB(O)O, 3.031

C=CCCSC(=O)CCOC

- C-H: [CH]=CCCSC(=O)CCOC + [H] (hydrogen atom), 4.840
- C-H: C=[C]CCSC(=O)CCOC + [H] (hydrogen atom), 4.696
- C-C: [CH]=C (vinyl radical) + [CH2]CSC(=O)CCOC, 4.329
- C-H: [CH2]OCCC(=O)SCCC=C + [H] (hydrogen atom), 4.185
- C-H: C=CCCSC(=O)C[CH]OC + [H] (hydrogen atom), 4.155
- C-H: C=CC[CH]SC(=O)CCOC + [H] (hydrogen atom), 4.142
- C-H: C=CCCSC(=O)[CH]COC + [H] (hydrogen atom), 4.065
- C-O: [CH2]CC(=O)SCCC=C + C[O] (methoxy radical), 3.729
- C-H: C=C[CH]CSC(=O)CCOC + [H] (hydrogen atom), 3.705
- C-O: C=CCCSC(=O)CC[O] + [CH3] (methyl radical), 3.664
- C-C: C=CCCS[C]=O + [CH2]COC, 3.625
- C-C: [CH2]C(=O)SCCC=C + [CH2]OC, 3.548
- C-S: [CH2]CC=C + COCCC(=O)[S], 3.404
- C-S: C=CCC[S] + COCC[C]=O, 3.329
- C-C: [CH2]C=C (allyl radical) + [CH2]SC(=O)CCOC, 3.021

C=CCCSC(=O)Cc1ccc(OC)cc1

- C-H: C=CCCSC(=O)Cc1[c]cc(OC)cc1 + [H] (hydrogen atom), 4.903
- C-H: C=CCCSC(=O)Cc1c[c]c(OC)cc1 + [H] (hydrogen atom), 4.878
- C-H: [CH]=CCCSC(=O)Cc1ccc(OC)cc1 + [H] (hydrogen atom), 4.849
- C-H: C=[C]CCSC(=O)Cc1ccc(OC)cc1 + [H] (hydrogen atom), 4.720
- C-O: C=CCCSC(=O)Cc1cc[c]cc1 + C[O] (methoxy radical), 4.420
- C-C: [CH]=C (vinyl radical) + [CH2]CSC(=O)Cc1ccc(OC)cc1, 4.379
- C-C: [CH2]C(=O)SCCC=C + COc1cc[c]cc1, 4.325
- C-H: [CH2]Oc1ccc(CC(=O)SCCC=C)cc1 + [H] (hydrogen atom), 4.231
- C-H: C=CC[CH]SC(=O)Cc1ccc(OC)cc1 + [H] (hydrogen atom), 4.191
- C-H: C=C[CH]CSC(=O)Cc1ccc(OC)cc1 + [H] (hydrogen atom), 3.759
- C-H: C=CCCSC(=O)[CH]c1ccc(OC)cc1 + [H] (hydrogen atom), 3.614
- C-S: C=CCC[S] + COc1ccc(C[C]=O)cc1, 3.380
- C-S: [CH2]CC=C + COc1ccc(CC(=O)[S])cc1, 3.373
- C-C: C=CCCS[C]=O + [CH2]c1ccc(OC)cc1, 3.100
- C-C: [CH2]C=C (allyl radical) + [CH2]SC(=O)Cc1ccc(OC)cc1, 3.075
- C-O: C=CCCSC(=O)Cc1ccc([O])cc1 + [CH3] (methyl radical), 2.786

C=CCCSC(C)=O

- C-C: [CH]=C (vinyl radical) + [CH2]CSC(C)=O, 4.329
- C-H: [CH2]C(=O)SCCC=C + [H] (hydrogen atom), 4.207
- C-H: C=CC[CH]SC(C)=O + [H] (hydrogen atom), 4.139
- C-H: C=C[CH]CSC(C)=O + [H] (hydrogen atom), 3.704
- C-C: C=CCCS[C]=O + [CH3] (methyl radical), 3.620
- C-S: [CH2]CC=C + CC(=O)[S], 3.391
- C-S: C=CCC[S] + C[C]=O (acetyl radical), 3.296
- C-C: [CH2]C=C (allyl radical) + [CH2]SC(C)=O, 3.018

C=CCSC(=O)CCCO

- C-H: [CH]=CCSC(=O)CCCO + [H] (hydrogen atom), 4.804
- C-H: C=[C]CSC(=O)CCCO + [H] (hydrogen atom), 4.749
- O-H: C=CCSC(=O)CCC[O] + [H] (hydrogen atom), 4.555
- C-H: C=CCSC(=O)C[CH]CO + [H] (hydrogen atom), 4.258
- C-O: [CH2]CCC(=O)SCC=C + [OH] (hydroxyl radical), 4.129
- C-C: [CH]=C (vinyl radical) + [CH2]SC(=O)CCCO, 4.092
- C-H: C=CCSC(=O)CC[CH]O + [H] (hydrogen atom), 4.050
- C-H: C=CCSC(=O)[CH]CCO + [H] (hydrogen atom), 3.995
- C-C: [CH2]CC(=O)SCC=C + [CH2]O, 3.799
- C-C: [CH2]C(=O)SCC=C + [CH2]CO, 3.724
- C-H: C=C[CH]SC(=O)CCCO + [H] (hydrogen atom), 3.656
- C-C: C=CCS[C]=O + [CH2]CCO, 3.640
- C-S: C=CC[S] + O=[C]CCCO, 3.311
- C-S: [CH2]C=C (allyl radical) + O=C([S])CCCO, 2.734